**Isomers, computed (gas phase, 298.15 K)**

**C16H16N2O (±0.8 kcal/mol)**

| isomer | ΔH relative to the lowest isomer listed (kcal/mol) |
| --- | --- |
| O=C(Nc1ccccc1)N[C@H]1CCc2ccccc21 | 0.0 |
| Nc1ccc2c(c1)[C@H](NC(=O)c1ccccc1)CC2 | 1.8 |
| c1ccc(C/N=N/[C@H]2CCOc3ccccc32)cc1 | 52.4 |

**C10H15N5O5S (±0.3 kcal/mol)**

| isomer | ΔH relative to the lowest isomer listed (kcal/mol) |
| --- | --- |
| CC(=O)n1nnnc1NS(=O)(=O)[C@H]1C[C@H](C)C[C@@H]1C(=O)O | 0.0 |
| CC(=O)n1nnnc1NS(=O)(=O)[C@H]1C[C@@H](C)C[C@@H]1C(=O)O | 0.1 |
| CC(=O)n1nnnc1NS(=O)(=O)[C@H]1C[C@@H](C)C[C@H]1C(=O)O | 4.1 |
| CC(=O)n1nnnc1NS(=O)(=O)[C@H]1C[C@H](C)C[C@H]1C(=O)O | 4.2 |

**C8H9BrOS (±0.2 kcal/mol)**

| isomer | ΔH relative to the lowest isomer listed (kcal/mol) |
| --- | --- |
| Br[C@H](C[C@H]1CO1)c1cccs1 | 0.0 |
| Br[C@H](C[C@@H]1CO1)c1cccs1 | 0.1 |